Vibrations, calculated (isolated molecules, harmonic):

**C[Si](C)(C)[C@@H](O)CC(=O)O, C6H14O3Si**

Frequencies (harmonic, cm-1): 36, 57, 74, 93, 140, 151, 158, 170, 180, 189, 208, 224, 286, 325, 380, 468, 534, 551, 600, 641, 666, 679, 701, 707, 734, 766, 783, 860, 866, 880, 889, 908, 1048, 1089, 1163, 1181, 1240, 1287, 1288, 1292, 1297, 1355, 1401, 1418, 1451, 1458, 1461, 1462, 1469, 1473, 1479, 1798, 2980, 3026, 3028, 3031, 3046, 3093, 3107, 3108, 3110, 3112, 3119, 3124, 3766, 3777
Zero-point energy: 5.359 eV
Entropy at 298.15 K (vibrations below 60 cm^-1 counted as 60): 490.4 J/(mol K)
Rotational constants (GHz): 1.938, 0.593, 0.543

**C[Si](C)(C)[C@@H](O)CC(F)(F)F, C6H13F3OSi**

Frequencies (harmonic, cm-1): 30, 46, 81, 104, 137, 148, 155, 168, 177, 182, 204, 218, 276, 300, 362, 376, 381, 473, 541, 556, 609, 650, 680, 700, 707, 728, 768, 784, 845, 866, 872, 879, 890, 1016, 1074, 1136, 1171, 1199, 1287, 1289, 1290, 1297, 1297, 1334, 1393, 1409, 1457, 1460, 1462, 1467, 1471, 1474, 1479, 2989, 3027, 3029, 3032, 3065, 3108, 3110, 3111, 3113, 3120, 3124, 3126, 3828
Zero-point energy: 5.092 eV
Entropy at 298.15 K (vibrations below 60 cm^-1 counted as 60): 502.7 J/(mol K)
Rotational constants (GHz): 1.606, 0.487, 0.461

**C[Si](C)(C)[C@@H](O)CCCl, C6H15ClOSi**

Frequencies (harmonic, cm-1): 33, 49, 96, 113, 134, 149, 158, 172, 191, 198, 213, 228, 243, 293, 332, 417, 459, 619, 678, 680, 695, 700, 711, 761, 773, 841, 861, 865, 899, 933, 981, 1069, 1078, 1173, 1198, 1268, 1287, 1288, 1295, 1303, 1336, 1359, 1410, 1458, 1461, 1462, 1465, 1472, 1474, 1480, 1488, 2991, 3025, 3027, 3029, 3032, 3085, 3102, 3107, 3109, 3109, 3111, 3114, 3115, 3168, 3848
Zero-point energy: 5.472 eV
Entropy at 298.15 K (vibrations below 60 cm^-1 counted as 60): 487.6 J/(mol K)
Rotational constants (GHz): 1.843, 0.556, 0.536

**C[Si](C)(C)[C@@H](O)COc1ccccc1, C11H18O2Si**

Frequencies (harmonic, cm-1): 23, 30, 53, 70, 111, 141, 142, 155, 160, 169, 176, 197, 209, 243, 253, 282, 342, 413, 419, 462, 497, 515, 572, 622, 631, 680, 700, 702, 708, 721, 765, 766, 776, 830, 846, 866, 867, 890, 898, 928, 977, 997, 1013, 1039, 1056, 1091, 1105, 1113, 1171, 1192, 1198, 1273, 1277, 1288, 1289, 1296, 1318, 1333, 1359, 1391, 1418, 1457, 1461, 1462, 1469, 1472, 1479, 1492, 1503, 1535, 1637, 1653, 2975, 3011, 3027, 3029, 3031, 3066, 3108, 3109, 3111, 3113, 3120, 3125, 3184, 3191, 3203, 3211, 3221, 3798
Zero-point energy: 7.270 eV
Entropy at 298.15 K (vibrations below 60 cm^-1 counted as 60): 547.7 J/(mol K)
Rotational constants (GHz): 1.515, 0.245, 0.229

**C[Si](C)(C)[C@@H](O)C[SiH3], C5H16OSi2**

Frequencies (harmonic, cm-1): 42, 66, 100, 122, 134, 148, 152, 168, 182, 188, 201, 218, 284, 314, 336, 428, 529, 575, 628, 678, 693, 704, 707, 745, 766, 795, 832, 865, 865, 882, 952, 967, 971, 977, 1057, 1149, 1208, 1216, 1286, 1287, 1294, 1340, 1380, 1436, 1457, 1461, 1462, 1469, 1472, 1479, 2219, 2247, 2255, 2952, 3024, 3028, 3030, 3031, 3078, 3109, 3111, 3111, 3113, 3120, 3124, 3804
Zero-point energy: 5.333 eV
Entropy at 298.15 K (vibrations below 60 cm^-1 counted as 60): 483.2 J/(mol K)
Rotational constants (GHz): 2.189, 0.727, 0.675

**C[Si](C)(C)C[C@@H](O)[Si](C)(C)C, C8H22OSi2**

Frequencies (harmonic, cm-1): 28, 45, 71, 80, 127, 130, 144, 148, 152, 159, 166, 172, 175, 179, 194, 202, 211, 221, 231, 254, 292, 301, 348, 439, 601, 617, 675, 676, 678, 685, 694, 700, 703, 710, 716, 759, 766, 792, 814, 860, 862, 863, 867, 878, 888, 971, 1051, 1129, 1189, 1282, 1284, 1285, 1286, 1291, 1292, 1296, 1297, 1369, 1440, 1456, 1458, 1461, 1462, 1462, 1463, 1468, 1470, 1473, 1474, 1479, 1480, 2954, 3009, 3022, 3023, 3024, 3027, 3027, 3030, 3058, 3102, 3103, 3104, 3105, 3106, 3107, 3109, 3111, 3112, 3114, 3117, 3131, 3832
Zero-point energy: 7.667 eV
Entropy at 298.15 K (vibrations below 60 cm^-1 counted as 60): 583.7 J/(mol K)
Rotational constants (GHz): 1.348, 0.401, 0.386